Conformers, computed (isolated molecules, atoms numbered as in the SMILES, hydrogens last, ±0.004 eV)

C#C/C(O)=C\C(=O)CB(O)O

conformer: shape, energy above the lowest (eV)
1: C2-C3-O4-H13 0°; C3-C5-C6-O7 2°; C5-C6-C8-B9 145°; C6-C8-B9-O10 -158°; C8-B9-O10-H17 -178°; hydrogen bond O11-H···O7 1.88 Å, 0.000
2: C2-C3-O4-H13 0°; C3-C5-C6-O7 1°; C5-C6-C8-B9 -138°; C6-C8-B9-O10 -26°; C8-B9-O10-H17 2°; hydrogen bond O10-H···O7 1.90 Å, 0.129
3: C2-C3-O4-H13 -1°; C3-C5-C6-O7 152°; C5-C6-C8-B9 119°; C6-C8-B9-O10 -148°; C8-B9-O10-H17 2°; hydrogen bond O11-H···O7 2.06 Å, 0.180
4: C2-C3-O4-H13 -179°; C3-C5-C6-O7 156°; C5-C6-C8-B9 118°; C6-C8-B9-O10 -147°; C8-B9-O10-H17 3°; hydrogen bond O11-H···O7 2.07 Å, 0.207
5: C2-C3-O4-H13 0°; C3-C5-C6-O7 7°; C5-C6-C8-B9 -79°; C6-C8-B9-O10 31°; C8-B9-O10-H17 180°, 0.338

CN(C)[C@@]12CCSC[C@@H]1[C@H](N)CC2

1: C1-N2-C4-C5 -76°; C9-C10-N11-H28 -77°; N2 on C4 equatorial; C13 on C4 axial; C10 on C9 equatorial, 0.000
2: C1-N2-C4-C5 -77°; C9-C10-N11-H28 62°; N2 on C4 equatorial; C13 on C4 axial; C10 on C9 equatorial, 0.014
3: C1-N2-C4-C5 -55°; C9-C10-N11-H28 -173°; N2 on C4 equatorial; C13 on C4 axial; C10 on C9 equatorial, 0.040
4: C1-N2-C4-C5 61°; C9-C10-N11-H28 50°; N2 on C4 axial; C13 on C4 equatorial; C10 on C9 axial, 0.051
5: C1-N2-C4-C5 59°; C9-C10-N11-H28 169°, 0.079

CN(C)[C@@]12CCSC[C@H]1[C@@H](N)CC2

1: C1-N2-C4-C5 -177°; C9-C10-N11-H28 -70°; N2 on C4 axial; C13 on C4 equatorial; C10 on C9 equatorial, 0.000
2: C1-N2-C4-C5 49°; C9-C10-N11-H28 80°; N2 on C4 axial; C13 on C4 equatorial; C10 on C9 equatorial, 0.028
3: C1-N2-C4-C5 -46°; C9-C10-N11-H28 -66°; N2 on C4 axial; C13 on C4 equatorial; C10 on C9 equatorial, 0.040
4: C1-N2-C4-C5 -172°; C9-C10-N11-H28 65°; N2 on C4 axial; C13 on C4 equatorial; C10 on C9 equatorial, 0.089

CN(C)[C@@]12CCSC[C@H]1[C@H](N)CC2

1: C1-N2-C4-C5 -176°; C9-C10-N11-H28 177°; N2 on C4 axial; C13 on C4 equatorial; C10 on C9 equatorial, 0.000
2: C1-N2-C4-C5 -176°; C9-C10-N11-H28 66°; N2 on C4 axial; C13 on C4 equatorial; C10 on C9 equatorial, 0.007
3: C1-N2-C4-C5 45°; C9-C10-N11-H28 176°; N2 on C4 axial; C13 on C4 equatorial; C10 on C9 equatorial, 0.088
4: C1-N2-C4-C5 45°; C9-C10-N11-H28 -52°; N2 on C4 axial; C13 on C4 equatorial; C10 on C9 equatorial, 0.111

C=CCC[C@@H](Br)c1ccncc1

1: C1-C2-C3-C4 120°; C2-C3-C4-C5 -62°; C3-C4-C5-Br6 177°; C4-C5-C7-C8 122°, 0.000
2: C1-C2-C3-C4 -116°; C2-C3-C4-C5 -178°; C3-C4-C5-Br6 176°; C4-C5-C7-C8 -56°, 0.038
3: C1-C2-C3-C4 118°; C2-C3-C4-C5 179°; C3-C4-C5-Br6 175°; C4-C5-C7-C8 120°, 0.040
4: C1-C2-C3-C4 0°; C2-C3-C4-C5 -180°; C3-C4-C5-Br6 177°; C4-C5-C7-C8 127°, 0.049
5: C1-C2-C3-C4 -11°; C2-C3-C4-C5 -69°; C3-C4-C5-Br6 176°; C4-C5-C7-C8 -61°, 0.049